# Isomers, computed (gas phase, 298.15 K, from a machine-learned potential, ±0.013 eV)

## C16H16OS

isomer: ΔH relative to the lowest isomer listed (eV)
- O=C1[C@@H](Cc2ccccc2)CC[C@@H]1c1cccs1: 0.009
- O=C1[C@@H](Cc2ccccc2)CC[C@H]1c1cccs1: 0.000

## C14H15NS

- CN(/C=C\c1ccccc1)Cc1cccs1: 0.177
- CN(/C=C/c1ccccc1)Cc1cccs1: 0.000

## C4H10N2O2S

- CNC(=O)[C@@H](N)[S@@](C)=O: 0.743
- CSCNC(=O)NCO: 0.000

## C13H16ClFN4O2S

- NCc1nc([C@@H](F)[C@H](O)C#C[C@H]2CCOCS2)nc(N)c1Cl: 0.020
- NCc1nc([C@@H](F)[C@H](O)C#C[C@@H]2CCOCS2)nc(N)c1Cl: 0.018
- NCc1nc([C@@H](F)[C@@H](O)C#C[C@H]2CCOCS2)nc(N)c1Cl: 0.004
- NCc1nc([C@@H](F)[C@@H](O)C#C[C@@H]2CCOCS2)nc(N)c1Cl: 0.000